**Isomers (computed, gas phase, 298.15 K)**

C11H11ClO (±1 kJ/mol):

isomer: ΔH relative to the lowest isomer listed (kJ/mol)
CO/C=C/C=C/c1ccc(Cl)cc1: 0.0
CO/C=C\C=C\c1ccc(Cl)cc1: 4.8
CO/C=C/C=C\c1ccc(Cl)cc1: 7.8
CO/C=C\C=C/c1ccc(Cl)cc1: 14.3

C9H16O3 (±0.9 kJ/mol):

CC(=O)O[C@H]1CO[C@H](C(C)C)C1: 0.0
CC(=O)O[C@H]1CO[C@@H](C(C)C)C1: 1.2

C4H4F4O2 (±1.9 kJ/mol):

O=C(CC(F)(F)F)OCF: 0.0
O=C(CC(F)(F)F)[C@H](O)F: 25.1
O=C(CF)OCC(F)(F)F: 30.7
O=CC[C@H](F)OC(F)(F)F: 44.3
O=C(CF)COC(F)(F)F: 74.0
O=C[C@H](F)COC(F)(F)F: 77.6
O/C(=C\F)COC(F)(F)F: 103.6
FCO/C=C\OC(F)(F)F: 137.4

C10H9F2N7O (±1.3 kJ/mol):

FC(F)[C@H]1Nc2nnoc2CN1/C=N/c1ccnnc1: 0.0
FC(F)[C@H]1Nc2nnoc2CN1/C=N\c1ccnnc1: 25.0

C10H10N2O3 (±3 kJ/mol):

COC(=O)c1ccc2nc(CO)[nH]c2c1: 0.0
COc1ccc2nc(OC(C)=O)[nH]c2c1: 37.1

C6H6N6O6S2 (±4 kJ/mol):

COC(=O)OCN(c1cnno1)S(=O)(=O)c1nnns1: 0.0
CSc1c([N+](=O)[O-])nnnc1S(=O)(=O)NC(=O)/C=N/O: 295.6

C11H12NP (±2 kJ/mol):

CP(C)c1ccc2ccccc2n1: 0.0
CP(C)c1ccc2ccncc2c1: 7.8
CP(C)c1cncc2ccccc12: 9.5

C6H9ClO2S2 (±0.9 kJ/mol):

C=C[C@H](Cl)S/C=C/S(C)(=O)=O: 0.0
C=C[C@H](Cl)S/C=C\S(C)(=O)=O: 6.9